**Geometry of FC(F)(F)OC1=C[C@@H](c2ccncc2)C1, C10H8F3NO, calculated (isolated molecules, Å, at the energy minimum)**

23
FC(F)(F)OC1=C[C@@H](c2ccncc2)C1 C10H8F3NO
C -0.4495 0.5165 -0.7898
H -2.1198 -0.0919 0.8045
H 2.5848 3.9891 -0.1000
C -2.3998 -3.1266 0.2282
H 2.7774 0.8772 2.5649
C 2.1937 3.0316 0.2196
N 2.7777 2.4880 1.2889
F -3.5436 -2.5079 -0.0500
F -2.1007 -2.8602 1.4973
H 0.9934 -1.1206 -1.3342
H -0.2534 -0.8498 -2.5855
C -1.0578 -1.4406 -0.6265
C -0.0362 -0.8201 -1.5191
C 1.2548 0.6385 1.0713
C -1.4198 -0.3301 0.0204
F -2.5787 -4.4251 0.0994
H 0.9113 -0.3119 1.4583
C 0.6538 1.2097 -0.0484
C 1.1433 2.4402 -0.4732
H -0.9384 1.2130 -1.4711
H 0.7133 2.9377 -1.3325
O -1.4054 -2.7645 -0.6170
C 2.2995 1.3076 1.6943

Rotational constants (GHz): 1.823, 0.256, 0.242